# Computed conformers of COC(=O)C1CCN(C2CC2)CC1 (gas phase, atoms numbered as in the SMILES, hydrogens last, from a machine-learned potential, ±0.1 kcal/mol)

| conformer | shape | energy above the lowest (kcal/mol) |
| --- | --- | --- |
| 1 | C1-O2-C3-O4 -1°; O2-C3-C5-C6 -62°; C7-N8-C9-C10 -153°; C3 on C5 equatorial; C9 on N8 equatorial | 0.00 |
| 2 | C1-O2-C3-O4 0°; O2-C3-C5-C6 -170°; C7-N8-C9-C10 -23°; C3 on C5 equatorial; C9 on N8 equatorial | 4.43 |
| 3 | C1-O2-C3-O4 -1°; O2-C3-C5-C6 48°; C7-N8-C9-C10 -25°; C3 on C5 equatorial; C9 on N8 equatorial | 5.10 |
| 4 | C1-O2-C3-O4 0°; O2-C3-C5-C6 64°; C7-N8-C9-C10 -82° | 6.00 |
| 5 | C1-O2-C3-O4 -1°; O2-C3-C5-C6 -66°; C7-N8-C9-C10 -82° | 7.38 |